Reaction enthalpies from bond strengths (computed, isolated molecules, 298.15 K, bond dissociation enthalpies in kJ/mol, from a machine-learned potential, ±2 kJ/mol)

CN(CC(F)(F)F)C(=O)CC(=O)O + C -> CCN(C)C(=O)CC(=O)O + FC(F)F
Broken: C-C in CN(CC(F)(F)F)C(=O)CC(=O)O 377.6, C-H in C 438.0
Formed: C-C in CCN(C)C(=O)CC(=O)O 347.0, C-H in FC(F)F 446.1
ΔH = 815.6 - 793.1 = 22.5 kJ/mol

CN(CC(F)(F)F)C(=O)CC(F)(F)F + C -> CCC(=O)N(C)CC(F)(F)F + FC(F)F
Broken: C-C in CN(CC(F)(F)F)C(=O)CC(F)(F)F 392.0, C-H in C 438.0
Formed: C-C in CCC(=O)N(C)CC(F)(F)F 363.9, C-H in FC(F)F 446.1
ΔH = 830.0 - 810.0 = 20.0 kJ/mol

CN(CC(F)(F)F)C(=O)CC1CC1 + [H][H] -> CN(C=O)CC(F)(F)F + CC1CC1
Broken: C-C in CN(CC(F)(F)F)C(=O)CC1CC1 348.9, H-H in [H][H] 435.4
Formed: C-H in CN(C=O)CC(F)(F)F 397.7, C-H in CC1CC1 412.2
ΔH = 784.3 - 809.9 = -25.6 kJ/mol

CN(CC(F)(F)F)C(=O)CC=O + OO -> OC(F)(F)F + CN(CO)C(=O)CC=O
Broken: C-C in CN(CC(F)(F)F)C(=O)CC=O 380.1, O-O in OO 209.5
Formed: C-O in OC(F)(F)F 479.6, C-O in CN(CO)C(=O)CC=O 382.6
ΔH = 589.6 - 862.2 = -272.6 kJ/mol

CN(CC(N)=O)C(=O)CC(=O)O + O -> CN(CO)C(=O)CC(=O)O + NC=O
Broken: C-C in CN(CC(N)=O)C(=O)CC(=O)O 337.4, O-H in O 496.4
Formed: C-O in CN(CO)C(=O)CC(=O)O 382.2, C-H in NC=O 392.6
ΔH = 833.8 - 774.8 = 59.0 kJ/mol

CN(CC(N)=O)C(=O)CC(C)(C)C + Br -> CC(C)(C)CBr + CN(C=O)CC(N)=O
Broken: C-C in CN(CC(N)=O)C(=O)CC(C)(C)C 365.5, Br-H in Br 364.7
Formed: C-Br in CC(C)(C)CBr 302.6, C-H in CN(C=O)CC(N)=O 402.0
ΔH = 730.2 - 704.6 = 25.6 kJ/mol

CN(CC(N)=O)C(=O)CC(F)(F)F + Br -> FC(F)(F)CBr + CN(C=O)CC(N)=O
Broken: C-C in CN(CC(N)=O)C(=O)CC(F)(F)F 363.0, Br-H in Br 364.7
Formed: C-Br in FC(F)(F)CBr 288.2, C-H in CN(C=O)CC(N)=O 402.0
ΔH = 727.7 - 690.2 = 37.5 kJ/mol